Isomers (computed, gas phase, 298.15 K, ±0.01 eV)

C6H9BO4

isomer,ΔH relative to the lowest isomer listed (eV)
CC(=O)/C=C\[C@@H](C=O)B(O)O,0.000
CC(=O)/C=C/[C@@H](C=O)B(O)O,0.134

C9H11FN2O2S

isomer,ΔH relative to the lowest isomer listed (eV)
C[C@@H](CF)[C@]1(C(=O)O)Cc2csnc2N1,0.000
C[C@@H](CF)[C@@]1(C(=O)O)Cc2csnc2N1,0.088

C8H14O2

isomer,ΔH relative to the lowest isomer listed (eV)
C=CCCO/C=C/CCO,0.000
C=CCCO/C=C\CCO,0.035

C11H10N2O

isomer,ΔH relative to the lowest isomer listed (eV)
N#Cc1ccc(/C=C/CC(N)=O)cc1,0.000
N#Cc1ccc(/C=C\CC(N)=O)cc1,0.057

C6H6BrN3O

isomer,ΔH relative to the lowest isomer listed (eV)
C=Cn1cc(Br)c(/C=N/O)n1,0.000
C=Cn1cc(Br)c(/C=N\O)n1,0.036

C12H12O3

isomer,ΔH relative to the lowest isomer listed (eV)
CC(=O)O/C=C\C=C/Oc1ccccc1,0.000
CC(=O)O/C=C/C=C\Oc1ccccc1,0.019
CC(=O)O/C=C\C=C\Oc1ccccc1,0.024
CC(=O)O/C=C/C=C/Oc1ccccc1,0.046